# Isomers, computed (gas phase, 298.15 K, ±1.2 kJ/mol)

## C10H11NO2S3

isomer: relative enthalpy (kJ/mol)
O=C([C@H](S)c1cc(S)ccn1)[C@@H]1COCS1: 0
O=C([C@H]1COCS1)[C@H](S)c1cc(S)ccn1: 3

## C17H22N2OS

CN[C@]12CCO[C@H]1CS[C@@H](C[C@@H](C#N)c1ccccc1)C2: 0
CN[C@]12CCO[C@H]1CS[C@H](C[C@H](C#N)c1ccccc1)C2: 6
CN[C@]12CCO[C@@H]1CS[C@H](C[C@H](C#N)c1ccccc1)C2: 11
CN[C@]12CCO[C@@H]1CS[C@H](C[C@@H](C#N)c1ccccc1)C2: 15